Reaction thermochemistry (calculated, isolated molecules, 298.15 K, ±0.03 eV)

reaction: type; ΔH (eV)
- CC(=O)COCC(C)C + water (O) -> CC(C)COCC(C)(O)O: hydration of the carbonyl group; -0.315
- CC(=O)COCC(C)C + chlorine (ClCl) -> CC(=O)C(Cl)OCC(C)C + hydrogen chloride (Cl): chlorination of a saturated carbon; -1.405
- CC(=O)COCC(C)C + methylamine (CN) -> CN=C(C)COCC(C)C + water (O): imine formation with methylamine; -0.030
- CC(=O)COCC(C)C + hydroxylamine (NO) -> CC(COCC(C)C)=NO + water (O): oxime formation; -0.496